Computed positions (Å) and forces (eV/Å, ±0.009), a distorted molecule. Atoms in the order of the SMILES, hydrogens last

## C=C/C=C(/C(=O)c1ccc(Cl)cc1)C(F)F

Energy above the relaxed shape: 2.09 eV

atom  x (Å)  y (Å)  z (Å)  Fx (eV/Å)  Fy (eV/Å)  Fz (eV/Å)
C1    -2.70  -2.52  -0.98  -0.24      0.07       -0.19
C2    -1.63  -2.56  -0.18  0.66       0.39       0.56
C3    -0.88  -1.36  0.12   3.91       -0.17      2.78
C4    0.40   -1.25  1.10   -10.05     -0.73      -8.92
C5    0.81   0.04   1.27   2.11       1.96       1.14
O6    1.37   0.18   2.34   0.91       1.47       1.52
C7    0.75   1.18   0.30   -0.30      -0.19      -0.13
C8    0.71   2.47   0.82   -0.02      -0.09      0.07
C9    0.70   3.57   -0.03  0.02       0.00       -0.07
C10   0.76   3.36   -1.40  0.00       -0.04      0.03
Cl11  0.76   4.72   -2.46  0.00       0.01       -0.01
C12   0.82   2.08   -1.94  0.00       0.06       0.01
C13   0.81   0.99   -1.08  0.03       -0.02      0.02
C14   0.75   -2.45  1.67   3.02       -2.21      3.01
F15   1.15   -3.40  0.79   -0.28      0.11       -0.22
F16   -0.20  -3.03  2.46   -0.29      0.11       -0.24
H17   -3.26  -3.42  -1.21  0.02       0.00       -0.01
H18   -3.03  -1.59  -1.43  -0.01      0.00       0.01
H19   -1.31  -3.49  0.27   -0.01      -0.01      -0.02
H20   -1.25  -0.44  -0.34  0.15       0.06       0.15
H21   0.69   2.61   1.89   0.00       -0.01      0.01
H22   0.65   4.57   0.36   0.00       -0.01      0.00
H23   0.89   1.95   -3.00  0.00       -0.01      -0.01
H24   0.87   -0.01  -1.49  -0.01      0.00       0.01
H25   1.59   -2.18  2.30   0.37       -0.76      0.49